# Conformers, computed (gas phase, atoms numbered as in the SMILES, hydrogens last, ±0.004 eV)

## CO/C(CC(C)=O)=N/C[S@](C)=O

conformer: shape, ΔE (eV)
1: C1-O2-C3-C4 178°; O2-C3-C4-C5 -99°; C3-C4-C5-C6 165°; C3-N8-C9-S10 88°; N8-C9-S10-C11 53°, 0.000
2: C1-O2-C3-C4 177°; O2-C3-C4-C5 -107°; C3-C4-C5-C6 67°; C3-N8-C9-S10 -101°; N8-C9-S10-C11 161°, 0.030
3: C1-O2-C3-C4 -179°; O2-C3-C4-C5 101°; C3-C4-C5-C6 -163°; C3-N8-C9-S10 -91°; N8-C9-S10-C11 -177°, 0.046
4: C1-O2-C3-C4 -179°; O2-C3-C4-C5 -45°; C3-C4-C5-C6 -49°; C3-N8-C9-S10 -93°; N8-C9-S10-C11 -178°, 0.062
5: C1-O2-C3-C4 179°; O2-C3-C4-C5 -64°; C3-C4-C5-C6 -44°; C3-N8-C9-S10 84°; N8-C9-S10-C11 57°, 0.089

## CO/C(CC(C)=O)=N\C[S@](C)=O

1: C1-O2-C3-C4 -5°; O2-C3-C4-C5 -78°; C3-C4-C5-C6 -58°; C3-N8-C9-S10 93°; N8-C9-S10-C11 63°, 0.000
2: C1-O2-C3-C4 30°; O2-C3-C4-C5 68°; C3-C4-C5-C6 140°; C3-N8-C9-S10 83°; N8-C9-S10-C11 65°, 0.085
3: C1-O2-C3-C4 -1°; O2-C3-C4-C5 -81°; C3-C4-C5-C6 -158°; C3-N8-C9-S10 -86°; N8-C9-S10-C11 -67°, 0.129